Molecules relaxed and distorted: calculated positions (nm); atoms in the order of the SMILES, hydrogens last

C=C/C=N/C(=O)CCCl

632.1 kJ/mol higher:
C1: at (-0.2828, -0.0394, -0.1820)
C2: at (-0.1583, -0.0430, -0.1766)
C3: at (-0.0858, 0.0295, -0.0595)
N4: at (0.0444, 0.0108, -0.0712)
C5: at (0.0974, 0.1115, 0.0286)
O6: at (0.0921, 0.2387, 0.0034)
C7: at (0.2008, 0.0590, 0.0987)
C8: at (0.1568, -0.0877, 0.1755)
Cl9: at (0.0002, -0.0518, 0.2684)
H10: at (-0.3488, 0.0137, -0.1249)
H11: at (-0.3552, -0.1087, -0.2542)
H12: at (-0.0935, -0.1019, -0.2229)
H13: at (-0.1341, 0.0990, -0.0231)
H14: at (0.2757, 0.0324, 0.0648)
H15: at (0.2338, 0.1190, 0.1692)
H16: at (0.1170, -0.1484, 0.0942)
H17: at (0.2119, -0.1219, 0.2387)

Relaxed:
C1: at (-0.2906, -0.0418, -0.1831)
C2: at (-0.1575, -0.0518, -0.1754)
C3: at (-0.0809, 0.0322, -0.0850)
N4: at (0.0460, 0.0208, -0.0745)
C5: at (0.1099, 0.1116, 0.0127)
O6: at (0.0962, 0.2312, 0.0049)
C7: at (0.2045, 0.0454, 0.1100)
C8: at (0.1460, -0.0786, 0.1742)
Cl9: at (-0.0022, -0.0377, 0.2658)
H10: at (-0.3444, 0.0292, -0.1216)
H11: at (-0.3484, -0.1037, -0.2501)
H12: at (-0.1019, -0.1223, -0.2357)
H13: at (-0.1361, 0.1053, -0.0255)
H14: at (0.2938, 0.0159, 0.0541)
H15: at (0.2330, 0.1190, 0.1847)
H16: at (0.1172, -0.1521, 0.0997)
H17: at (0.2152, -0.1229, 0.2450)

CC(=O)OC[C@@H](O)c1ccncc1

532.4 kJ/mol higher:
C1: at (-0.0299, 0.2915, 0.3176)
C2: at (-0.0489, 0.1717, 0.2472)
O3: at (-0.0618, 0.0563, 0.3033)
O4: at (-0.0261, 0.1900, 0.1080)
C5: at (-0.0598, 0.0574, 0.0265)
C6: at (0.0531, -0.0268, 0.0125)
O7: at (0.0651, -0.1182, 0.1222)
C8: at (0.0395, -0.1057, -0.1146)
C9: at (0.0697, -0.0417, -0.2227)
C10: at (0.0655, -0.1098, -0.3487)
N11: at (0.0119, -0.2504, -0.3497)
C12: at (-0.0110, -0.2885, -0.2282)
C13: at (-0.0080, -0.2352, -0.1116)
H14: at (-0.1290, 0.3478, 0.3286)
H15: at (0.0336, 0.3738, 0.2662)
H16: at (0.0008, 0.2862, 0.4197)
H17: at (-0.1645, 0.0140, 0.0569)
H18: at (-0.0797, 0.1198, -0.0711)
H19: at (0.1330, 0.0207, 0.0104)
H20: at (0.0137, -0.0706, 0.1982)
H21: at (0.1184, 0.0674, -0.2347)
H22: at (0.0917, -0.0699, -0.4459)
H23: at (-0.0353, -0.4046, -0.2490)
H24: at (-0.0320, -0.2864, -0.0449)

Relaxed:
C1: at (-0.0315, 0.2981, 0.3179)
C2: at (-0.0450, 0.1682, 0.2446)
O3: at (-0.0641, 0.0611, 0.2975)
O4: at (-0.0355, 0.1850, 0.1122)
C5: at (-0.0639, 0.0711, 0.0283)
C6: at (0.0523, -0.0275, 0.0183)
O7: at (0.0551, -0.1197, 0.1245)
C8: at (0.0415, -0.1029, -0.1121)
C9: at (0.0742, -0.0411, -0.2325)
C10: at (0.0607, -0.1121, -0.3508)
N11: at (0.0172, -0.2383, -0.3569)
C12: at (-0.0135, -0.2967, -0.2410)
C13: at (-0.0032, -0.2342, -0.1170)
H14: at (-0.1289, 0.3467, 0.3194)
H15: at (0.0385, 0.3638, 0.2673)
H16: at (-0.0002, 0.2787, 0.4198)
H17: at (-0.1529, 0.0199, 0.0648)
H18: at (-0.0837, 0.1152, -0.0689)
H19: at (0.1448, 0.0315, 0.0159)
H20: at (0.0170, -0.0766, 0.2021)
H21: at (0.1111, 0.0608, -0.2346)
H22: at (0.0861, -0.0659, -0.4454)
H23: at (-0.0482, -0.3991, -0.2472)
H24: at (-0.0279, -0.2866, -0.0260)

C[S@@](=O)c1cc(N)no1

481.1 kJ/mol higher:
C1: at (0.1392, -0.1942, -0.1107)
S2: at (0.2155, -0.0520, -0.0280)
O3: at (0.2285, 0.0501, -0.1301)
C4: at (0.0594, -0.0061, 0.0201)
C5: at (-0.0196, 0.1037, -0.0062)
C6: at (-0.1191, 0.1000, 0.0811)
N7: at (-0.2417, 0.1712, 0.0919)
N8: at (-0.1401, -0.0087, 0.1691)
O9: at (-0.0146, -0.0746, 0.1282)
H10: at (0.2507, -0.2626, -0.1584)
H11: at (0.1091, -0.2713, -0.0249)
H12: at (0.0799, -0.1802, -0.1795)
H13: at (-0.0081, 0.1822, -0.0640)
H14: at (-0.2239, 0.2777, 0.0887)
H15: at (-0.2919, 0.1763, 0.1648)

Relaxed:
C1: at (0.1472, -0.2057, -0.1105)
S2: at (0.2076, -0.0519, -0.0399)
O3: at (0.2341, 0.0415, -0.1510)
C4: at (0.0502, -0.0020, 0.0264)
C5: at (-0.0219, 0.1086, -0.0015)
C6: at (-0.1331, 0.0960, 0.0874)
N7: at (-0.2424, 0.1796, 0.0943)
N8: at (-0.1257, -0.0118, 0.1617)
O9: at (-0.0067, -0.0764, 0.1220)
H10: at (0.2327, -0.2549, -0.1561)
H11: at (0.1058, -0.2669, -0.0304)
H12: at (0.0718, -0.1817, -0.1850)
H13: at (0.0003, 0.1846, -0.0740)
H14: at (-0.2210, 0.2768, 0.0803)
H15: at (-0.2990, 0.1643, 0.1762)

O=C1OC[C@@H](Cl)[C@H]1Br

108.4 kJ/mol higher:
O1: at (-0.0037, 0.0925, -0.2495)
C2: at (-0.0096, 0.0608, -0.1349)
O3: at (-0.0547, 0.1431, -0.0369)
C4: at (-0.0500, 0.0769, 0.0905)
C5: at (0.0557, -0.0308, 0.0712)
Cl6: at (0.0489, -0.1568, 0.1941)
C7: at (0.0148, -0.0632, -0.0624)
Br8: at (-0.1187, -0.1928, -0.0935)
H9: at (-0.1471, 0.0328, 0.1124)
H10: at (-0.0235, 0.1502, 0.1660)
H11: at (0.1550, 0.0135, 0.0767)
H12: at (0.1159, -0.1172, -0.1235)

Relaxed:
O1: at (-0.0037, 0.0925, -0.2495)
C2: at (-0.0096, 0.0608, -0.1349)
O3: at (-0.0547, 0.1431, -0.0369)
C4: at (-0.0500, 0.0769, 0.0905)
C5: at (0.0557, -0.0308, 0.0712)
Cl6: at (0.0489, -0.1568, 0.1941)
C7: at (0.0316, -0.0722, -0.0726)
Br8: at (-0.1187, -0.1928, -0.0935)
H9: at (-0.1471, 0.0328, 0.1124)
H10: at (-0.0235, 0.1502, 0.1660)
H11: at (0.1550, 0.0135, 0.0767)
H12: at (0.1159, -0.1172, -0.1235)

N#CCCC(O)(O)Br

Relaxed:
N1: at (0.3069, -0.2050, 0.0654)
C2: at (0.2344, -0.1194, 0.0371)
C3: at (0.1400, -0.0136, 0.0017)
C4: at (-0.0037, -0.0610, 0.0210)
C5: at (-0.1059, 0.0442, -0.0150)
O6: at (-0.0742, 0.1610, 0.0497)
O7: at (-0.2311, -0.0047, 0.0148)
Br8: at (-0.1011, 0.0788, -0.2132)
H9: at (0.1599, 0.0735, 0.0638)
H10: at (0.1571, 0.0151, -0.1020)
H11: at (-0.0238, -0.1498, -0.0383)
H12: at (-0.0216, -0.0856, 0.1257)
H13: at (-0.1401, 0.2281, 0.0294)
H14: at (-0.2970, 0.0387, -0.0401)

53.6 kJ/mol higher:
N1: at (0.3069, -0.2050, 0.0654)
C2: at (0.2344, -0.1194, 0.0371)
C3: at (0.1400, -0.0136, 0.0017)
C4: at (-0.0037, -0.0610, 0.0210)
C5: at (-0.1059, 0.0442, -0.0150)
O6: at (-0.0742, 0.1610, 0.0497)
O7: at (-0.2311, -0.0047, 0.0148)
Br8: at (-0.1017, 0.0746, -0.1895)
H9: at (0.1599, 0.0735, 0.0638)
H10: at (0.1571, 0.0151, -0.1020)
H11: at (-0.0238, -0.1498, -0.0383)
H12: at (-0.0216, -0.0856, 0.1257)
H13: at (-0.1401, 0.2281, 0.0294)
H14: at (-0.2970, 0.0387, -0.0401)

CN(C)c1cc(N)[nH]n1

379.7 kJ/mol higher:
C1: at (-0.0104, -0.2072, 0.1417)
N2: at (0.0509, -0.0833, 0.1101)
C3: at (0.1993, -0.1052, 0.0770)
C4: at (-0.0201, -0.0053, 0.0204)
C5: at (0.0226, 0.1120, -0.0541)
C6: at (-0.0802, 0.1766, -0.0900)
N7: at (-0.1215, 0.2629, -0.2043)
N8: at (-0.1856, 0.0835, -0.0686)
N9: at (-0.1432, -0.0229, 0.0118)
H10: at (-0.0989, -0.1867, 0.1852)
H11: at (0.0363, -0.2517, 0.2142)
H12: at (-0.0152, -0.2749, 0.0711)
H13: at (0.2616, -0.1486, 0.1475)
H14: at (0.2303, 0.0053, 0.0694)
H15: at (0.2187, -0.1466, -0.0254)
H16: at (0.1068, 0.1525, -0.0580)
H17: at (-0.0295, 0.3133, -0.2292)
H18: at (-0.2004, 0.3479, -0.1664)
H19: at (-0.2825, 0.0782, -0.0951)

Relaxed:
C1: at (-0.0059, -0.2093, 0.1457)
N2: at (0.0584, -0.0859, 0.1052)
C3: at (0.1966, -0.1031, 0.0651)
C4: at (-0.0176, -0.0054, 0.0216)
C5: at (0.0268, 0.1090, -0.0505)
C6: at (-0.0871, 0.1575, -0.1102)
N7: at (-0.1089, 0.2635, -0.1985)
N8: at (-0.1886, 0.0771, -0.0731)
N9: at (-0.1477, -0.0264, 0.0065)
H10: at (-0.1040, -0.1875, 0.1865)
H11: at (0.0554, -0.2567, 0.2222)
H12: at (-0.0185, -0.2789, 0.0619)
H13: at (0.2497, -0.1556, 0.1443)
H14: at (0.2441, -0.0063, 0.0512)
H15: at (0.2065, -0.1606, -0.0279)
H16: at (0.1249, 0.1526, -0.0545)
H17: at (-0.0240, 0.3146, -0.2162)
H18: at (-0.1799, 0.3272, -0.1657)
H19: at (-0.2802, 0.0738, -0.1136)